Reaction enthalpies from bond strengths (computed, isolated molecules, 298.15 K, bond dissociation enthalpies in kcal/mol, ±0.5 kcal/mol)

C=CCSCN(C)C + hydrogen peroxide (OO) -> C=C(O)CSCN(C)C + water (O); broken C-H in C=CCSCN(C)C 109.1, O-O in hydrogen peroxide (OO) 50.1; formed C-O in C=C(O)CSCN(C)C 114.1, H-O in water (O) 118.6; ΔH 159.2 - 232.7 = -73.5 kcal/mol

Fc1nnsn1 + hydrogen chloride (Cl) -> Clc1nnsn1 + hydrogen fluoride (F); broken C-F in Fc1nnsn1 128.4, Cl-H in hydrogen chloride (Cl) 103.0; formed C-Cl in Clc1nnsn1 96.9, F-H in hydrogen fluoride (F) 136.3; ΔH 231.4 - 233.2 = -1.8 kcal/mol